**Electron affinities of radicals (calculated, gas phase, 298.15 K, ±0.03 eV)**

radical	anion	electron affinity (eV)
N#C[C](N)Cc1ccc(C(F)(F)F)cc1	N#C[C-](N)Cc1ccc(C(F)(F)F)cc1	1.368
C=CC1COC(C(=O)OC)[C](C#N)C1	C=CC1COC(C(=O)OC)[C-](C#N)C1	1.977
N#CC([NH])Cc1ccc(C(F)(F)F)cc1	N#CC([NH-])Cc1ccc(C(F)(F)F)cc1	2.124